# Conformers of CC(=O)Oc1cccc([SiH3])c1, calculated (gas phase, atoms numbered as in the SMILES, hydrogens last, machine-learned potential, ±0.4 kJ/mol)

conformer: shape | ΔE (kJ/mol)
- 1: C1-C2-O4-C5 -180°; C2-O4-C5-C6 -118° | 0.00
- 2: C1-C2-O4-C5 -180°; C2-O4-C5-C6 -72° | 0.21
- 3: C1-C2-O4-C5 -1°; C2-O4-C5-C6 -91° | 16.34